# Conformers, calculated (isolated molecules, atoms numbered as in the SMILES, hydrogens last, ±0.1 kcal/mol)

## NS(=O)(=O)c1ccc2[nH]ncc2c1

| conformer | shape | relative energy (kcal/mol) |
| --- | --- | --- |
| 1 | H14-N1-S2-O3 -18°; N1-S2-C5-C6 71° | 0.00 |
| 2 | H14-N1-S2-O3 -49°; N1-S2-C5-C6 83° | 0.18 |

## CC(=O)Nc1n[nH]c(O)n1

| conformer | shape | relative energy (kcal/mol) |
| --- | --- | --- |
| 1 | C1-C2-N4-C5 0°; C2-N4-C5-N6 0°; N7-C8-O9-H16 -180° | 0.00 |
| 2 | C1-C2-N4-C5 1°; C2-N4-C5-N6 179°; N7-C8-O9-H16 180° | 0.70 |
| 3 | C1-C2-N4-C5 177°; C2-N4-C5-N6 0°; N7-C8-O9-H16 -180° | 3.22 |
| 4 | C1-C2-N4-C5 -178°; C2-N4-C5-N6 178°; N7-C8-O9-H16 -180° | 3.81 |
| 5 | C1-C2-N4-C5 1°; C2-N4-C5-N6 -1°; N7-C8-O9-H16 -1° | 5.55 |

## NC/C(=N/[C@@H]1CC[C@@H]1Cl)c1ncncc1NO

| conformer | shape | relative energy (kcal/mol) |
| --- | --- | --- |
| 1 | H18-N1-C2-C3 176°; N1-C2-C3-N4 -62°; C3-N4-C5-C6 -43°; C2-C3-C10-N11 125°; C14-C15-N16-O17 130°; hydrogen bond O17-H···N1 1.81 Å | 0.00 |
| 2 | H18-N1-C2-C3 -63°; N1-C2-C3-N4 -2°; C3-N4-C5-C6 -134°; C2-C3-C10-N11 -59°; C14-C15-N16-O17 35° | 2.32 |
| 3 | H18-N1-C2-C3 -175°; N1-C2-C3-N4 65°; C3-N4-C5-C6 180°; C2-C3-C10-N11 -128°; C14-C15-N16-O17 -128°; hydrogen bond O17-H···N1 1.81 Å | 2.50 |